Bond lengths and angles, computed (gas phase, atoms numbered as in the SMILES, hydrogens last):

**C=C[C@H](C[C@@H](C=C)c1ccc(C#N)cc1)B(O)O**

{"bond": "C1=C2", "length_angstrom": 1.335}
{"bond": "C2-C3", "length_angstrom": 1.501}
{"bond": "C3-C4", "length_angstrom": 1.535}
{"bond": "C4-C5", "length_angstrom": 1.539}
{"bond": "C5-C6", "length_angstrom": 1.503}
{"bond": "C6=C7", "length_angstrom": 1.331}
{"bond": "C5-C8", "length_angstrom": 1.511}
{"bond": "C8:C9", "length_angstrom": 1.397}
{"bond": "C9:C10", "length_angstrom": 1.385}
{"bond": "C10:C11", "length_angstrom": 1.397}
{"bond": "C11-C12", "length_angstrom": 1.434}
{"bond": "C12#N13", "length_angstrom": 1.158}
{"bond": "C11:C14", "length_angstrom": 1.395}
{"bond": "C14:C15", "length_angstrom": 1.387}
{"bond": "C3-B16", "length_angstrom": 1.593}
{"bond": "B16-O17", "length_angstrom": 1.361}
{"bond": "B16-O18", "length_angstrom": 1.361}
{"bond": "C15:C8", "length_angstrom": 1.393}
{"bond": "C1-H19", "length_angstrom": 1.083}
{"bond": "C1-H20", "length_angstrom": 1.081}
{"bond": "C2-H21", "length_angstrom": 1.087}
{"bond": "C3-H22", "length_angstrom": 1.100}
{"bond": "C4-H23", "length_angstrom": 1.090}
{"bond": "C4-H24", "length_angstrom": 1.095}
{"bond": "C5-H25", "length_angstrom": 1.094}
{"bond": "C6-H26", "length_angstrom": 1.085}
{"bond": "C7-H27", "length_angstrom": 1.080}
{"bond": "C7-H28", "length_angstrom": 1.082}
{"bond": "C9-H29", "length_angstrom": 1.082}
{"bond": "C10-H30", "length_angstrom": 1.080}
{"bond": "C14-H31", "length_angstrom": 1.080}
{"bond": "C15-H32", "length_angstrom": 1.082}
{"bond": "O17-H33", "length_angstrom": 0.962}
{"bond": "O18-H34", "length_angstrom": 0.960}

{"angle": "C1-C2-C3", "value_degrees": 125.4}
{"angle": "C2-C3-C4", "value_degrees": 114.0}
{"angle": "C2-C3-B16", "value_degrees": 109.7}
{"angle": "C4-C3-B16", "value_degrees": 112.4}
{"angle": "C3-C4-C5", "value_degrees": 114.5}
{"angle": "C4-C5-C6", "value_degrees": 110.4}
{"angle": "C4-C5-C8", "value_degrees": 112.2}
{"angle": "C6-C5-C8", "value_degrees": 111.1}
{"angle": "C5-C6-C7", "value_degrees": 124.1}
{"angle": "C5-C8-C9", "value_degrees": 120.9}
{"angle": "C5-C8-C15", "value_degrees": 120.4}
{"angle": "C9-C8-C15", "value_degrees": 118.6}
{"angle": "C8-C9-C10", "value_degrees": 121.0}
{"angle": "C9-C10-C11", "value_degrees": 119.7}

**C=CCCCc1ccc(C)cc1**

{"bond": "C1=C2", "length_angstrom": 1.332}
{"bond": "C2-C3", "length_angstrom": 1.497}
{"bond": "C3-C4", "length_angstrom": 1.529}
{"bond": "C4-C5", "length_angstrom": 1.531}
{"bond": "C5-C6", "length_angstrom": 1.505}
{"bond": "C6:C7", "length_angstrom": 1.393}
{"bond": "C7:C8", "length_angstrom": 1.392}
{"bond": "C8:C9", "length_angstrom": 1.393}
{"bond": "C9-C10", "length_angstrom": 1.503}
{"bond": "C9:C11", "length_angstrom": 1.395}
{"bond": "C11:C12", "length_angstrom": 1.389}
{"bond": "C12:C6", "length_angstrom": 1.396}
{"bond": "C1-H13", "length_angstrom": 1.082}
{"bond": "C1-H14", "length_angstrom": 1.081}
{"bond": "C2-H15", "length_angstrom": 1.086}
{"bond": "C3-H16", "length_angstrom": 1.092}
{"bond": "C3-H17", "length_angstrom": 1.093}
{"bond": "C4-H18", "length_angstrom": 1.093}
{"bond": "C4-H19", "length_angstrom": 1.092}
{"bond": "C5-H20", "length_angstrom": 1.092}
{"bond": "C5-H21", "length_angstrom": 1.091}
{"bond": "C7-H22", "length_angstrom": 1.082}
{"bond": "C8-H23", "length_angstrom": 1.083}
{"bond": "C10-H24", "length_angstrom": 1.089}
{"bond": "C10-H25", "length_angstrom": 1.089}
{"bond": "C10-H26", "length_angstrom": 1.091}
{"bond": "C11-H27", "length_angstrom": 1.083}
{"bond": "C12-H28", "length_angstrom": 1.083}

{"angle": "C1-C2-C3", "value_degrees": 124.9}
{"angle": "C2-C3-C4", "value_degrees": 112.6}
{"angle": "C3-C4-C5", "value_degrees": 113.4}
{"angle": "C4-C5-C6", "value_degrees": 112.6}
{"angle": "C5-C6-C7", "value_degrees": 121.5}
{"angle": "C5-C6-C12", "value_degrees": 120.6}
{"angle": "C7-C6-C12", "value_degrees": 117.9}
{"angle": "C6-C7-C8", "value_degrees": 121.0}
{"angle": "C7-C8-C9", "value_degrees": 121.0}
{"angle": "C8-C9-C10", "value_degrees": 121.1}
{"angle": "C8-C9-C11", "value_degrees": 117.9}
{"angle": "C10-C9-C11", "value_degrees": 121.0}
{"angle": "C9-C11-C12", "value_degrees": 121.0}
{"angle": "C11-C12-C6", "value_degrees": 121.0}

**ClCc1cc(-c2cccs2)on1**

{"bond": "Cl1-C2", "length_angstrom": 1.787}
{"bond": "C2-C3", "length_angstrom": 1.485}
{"bond": "C3:C4", "length_angstrom": 1.418}
{"bond": "C4:C5", "length_angstrom": 1.360}
{"bond": "C5-C6", "length_angstrom": 1.444}
{"bond": "C6:C7", "length_angstrom": 1.372}
{"bond": "C7:C8", "length_angstrom": 1.418}
{"bond": "C8:C9", "length_angstrom": 1.367}
{"bond": "C9:S10", "length_angstrom": 1.710}
{"bond": "C5:O11", "length_angstrom": 1.348}
{"bond": "O11:N12", "length_angstrom": 1.391}
{"bond": "N12:C3", "length_angstrom": 1.309}
{"bond": "S10:C6", "length_angstrom": 1.720}
{"bond": "C2-H13", "length_angstrom": 1.086}
{"bond": "C2-H14", "length_angstrom": 1.084}
{"bond": "C4-H15", "length_angstrom": 1.075}
{"bond": "C7-H16", "length_angstrom": 1.079}
{"bond": "C8-H17", "length_angstrom": 1.078}
{"bond": "C9-H18", "length_angstrom": 1.076}

{"angle": "Cl1-C2-C3", "value_degrees": 110.8}
{"angle": "C2-C3-C4", "value_degrees": 129.0}
{"angle": "C2-C3-N12", "value_degrees": 118.9}
{"angle": "C4-C3-N12", "value_degrees": 112.0}
{"angle": "C3-C4-C5", "value_degrees": 103.5}
{"angle": "C4-C5-C6", "value_degrees": 133.6}
{"angle": "C4-C5-O11", "value_degrees": 109.9}
{"angle": "C6-C5-O11", "value_degrees": 116.5}
{"angle": "C5-C6-C7", "value_degrees": 127.5}
{"angle": "C5-C6-S10", "value_degrees": 121.1}
{"angle": "C7-C6-S10", "value_degrees": 111.4}
{"angle": "C6-C7-C8", "value_degrees": 112.4}
{"angle": "C7-C8-C9", "value_degrees": 112.5}
{"angle": "C8-C9-S10", "value_degrees": 111.9}

**CCO[C@H]1C[C@H](Oc2ncc(NC)cc2OC(F)(F)F)NCN1**

{"bond": "C1-C2", "length_angstrom": 1.509}
{"bond": "C2-O3", "length_angstrom": 1.419}
{"bond": "O3-C4", "length_angstrom": 1.408}
{"bond": "C4-C5", "length_angstrom": 1.530}
{"bond": "C5-C6", "length_angstrom": 1.515}
{"bond": "C6-O7", "length_angstrom": 1.473}
{"bond": "O7-C8", "length_angstrom": 1.343}
{"bond": "C8:N9", "length_angstrom": 1.314}
{"bond": "N9:C10", "length_angstrom": 1.346}
{"bond": "C10:C11", "length_angstrom": 1.388}
{"bond": "C11-N12", "length_angstrom": 1.393}
{"bond": "N12-C13", "length_angstrom": 1.448}
{"bond": "C11:C14", "length_angstrom": 1.405}
{"bond": "C14:C15", "length_angstrom": 1.369}
{"bond": "C15-O16", "length_angstrom": 1.394}
{"bond": "O16-C17", "length_angstrom": 1.346}
{"bond": "C17-F18", "length_angstrom": 1.318}
{"bond": "C17-F19", "length_angstrom": 1.334}
{"bond": "C17-F20", "length_angstrom": 1.336}
{"bond": "C6-N21", "length_angstrom": 1.424}
{"bond": "N21-C22", "length_angstrom": 1.469}
{"bond": "C22-N23", "length_angstrom": 1.448}
{"bond": "N23-C4", "length_angstrom": 1.456}
{"bond": "C15:C8", "length_angstrom": 1.407}
{"bond": "C1-H24", "length_angstrom": 1.088}
{"bond": "C1-H25", "length_angstrom": 1.089}
{"bond": "C1-H26", "length_angstrom": 1.088}
{"bond": "C2-H27", "length_angstrom": 1.091}
{"bond": "C2-H28", "length_angstrom": 1.097}
{"bond": "C4-H29", "length_angstrom": 1.095}
{"bond": "C5-H30", "length_angstrom": 1.086}
{"bond": "C5-H31", "length_angstrom": 1.091}
{"bond": "C6-H32", "length_angstrom": 1.087}
{"bond": "C10-H33", "length_angstrom": 1.080}
{"bond": "N12-H34", "length_angstrom": 1.006}
{"bond": "C13-H35", "length_angstrom": 1.089}
{"bond": "C13-H36", "length_angstrom": 1.095}
{"bond": "C13-H37", "length_angstrom": 1.086}
{"bond": "C14-H38", "length_angstrom": 1.081}
{"bond": "N21-H39", "length_angstrom": 1.009}
{"bond": "C22-H40", "length_angstrom": 1.087}
{"bond": "C22-H41", "length_angstrom": 1.090}
{"bond": "N23-H42", "length_angstrom": 1.011}

{"angle": "C1-C2-O3", "value_degrees": 108.0}
{"angle": "C2-O3-C4", "value_degrees": 112.9}
{"angle": "O3-C4-C5", "value_degrees": 105.9}
{"angle": "O3-C4-N23", "value_degrees": 111.6}
{"angle": "C5-C4-N23", "value_degrees": 112.6}
{"angle": "C4-C5-C6", "value_degrees": 110.3}
{"angle": "C5-C6-O7", "value_degrees": 109.4}
{"angle": "C5-C6-N21", "value_degrees": 109.6}
{"angle": "O7-C6-N21", "value_degrees": 107.7}
{"angle": "C6-O7-C8", "value_degrees": 117.5}
{"angle": "O7-C8-N9", "value_degrees": 121.8}
{"angle": "O7-C8-C15", "value_degrees": 117.2}
{"angle": "N9-C8-C15", "value_degrees": 121.1}
{"angle": "C8-N9-C10", "value_degrees": 119.2}

**N#Cc1ccc([C@H]2C[N@@]2CN)cc1**

{"bond": "N1#C2", "length_angstrom": 1.158}
{"bond": "C2-C3", "length_angstrom": 1.434}
{"bond": "C3:C4", "length_angstrom": 1.394}
{"bond": "C4:C5", "length_angstrom": 1.388}
{"bond": "C5:C6", "length_angstrom": 1.395}
{"bond": "C6-C7", "length_angstrom": 1.488}
{"bond": "C7-C8", "length_angstrom": 1.482}
{"bond": "C8-N9", "length_angstrom": 1.458}
{"bond": "N9-C10", "length_angstrom": 1.467}
{"bond": "C10-N11", "length_angstrom": 1.438}
{"bond": "C6:C12", "length_angstrom": 1.399}
{"bond": "C12:C13", "length_angstrom": 1.385}
{"bond": "C13:C3", "length_angstrom": 1.396}
{"bond": "N9-C7", "length_angstrom": 1.480}
{"bond": "C4-H14", "length_angstrom": 1.080}
{"bond": "C5-H15", "length_angstrom": 1.080}
{"bond": "C7-H16", "length_angstrom": 1.083}
{"bond": "C8-H17", "length_angstrom": 1.084}
{"bond": "C8-H18", "length_angstrom": 1.080}
{"bond": "C10-H19", "length_angstrom": 1.089}
{"bond": "C10-H20", "length_angstrom": 1.094}
{"bond": "N11-H21", "length_angstrom": 1.011}
{"bond": "N11-H22", "length_angstrom": 1.011}
{"bond": "C12-H23", "length_angstrom": 1.082}
{"bond": "C13-H24", "length_angstrom": 1.080}

{"angle": "N1-C2-C3", "value_degrees": 179.8}
{"angle": "C2-C3-C4", "value_degrees": 120.1}
{"angle": "C2-C3-C13", "value_degrees": 119.9}
{"angle": "C4-C3-C13", "value_degrees": 120.0}
{"angle": "C3-C4-C5", "value_degrees": 119.9}
{"angle": "C4-C5-C6", "value_degrees": 120.9}
{"angle": "C5-C6-C7", "value_degrees": 123.8}
{"angle": "C5-C6-C12", "value_degrees": 118.5}
{"angle": "C7-C6-C12", "value_degrees": 117.7}
{"angle": "C6-C7-C8", "value_degrees": 123.6}
{"angle": "C6-C7-N9", "value_degrees": 122.0}
{"angle": "C8-C7-N9", "value_degrees": 59.0}
{"angle": "C7-C8-N9", "value_degrees": 60.5}
{"angle": "C8-N9-C10", "value_degrees": 114.8}

**BrC=C=Cc1ccncc1**

{"bond": "Br1-C2", "length_angstrom": 1.896}
{"bond": "C2=C3", "length_angstrom": 1.299}
{"bond": "C3=C4", "length_angstrom": 1.314}
{"bond": "C4-C5", "length_angstrom": 1.468}
{"bond": "C5:C6", "length_angstrom": 1.392}
{"bond": "C6:C7", "length_angstrom": 1.390}
{"bond": "C7:N8", "length_angstrom": 1.334}
{"bond": "N8:C9", "length_angstrom": 1.338}
{"bond": "C9:C10", "length_angstrom": 1.386}
{"bond": "C10:C5", "length_angstrom": 1.395}
{"bond": "C2-H11", "length_angstrom": 1.078}
{"bond": "C4-H12", "length_angstrom": 1.085}
{"bond": "C6-H13", "length_angstrom": 1.081}
{"bond": "C7-H14", "length_angstrom": 1.082}
{"bond": "C9-H15", "length_angstrom": 1.082}
{"bond": "C10-H16", "length_angstrom": 1.082}

{"angle": "Br1-C2-C3", "value_degrees": 121.8}
{"angle": "C2-C3-C4", "value_degrees": 179.5}
{"angle": "C3-C4-C5", "value_degrees": 124.3}
{"angle": "C4-C5-C6", "value_degrees": 120.0}
{"angle": "C4-C5-C10", "value_degrees": 122.6}
{"angle": "C6-C5-C10", "value_degrees": 117.5}
{"angle": "C5-C6-C7", "value_degrees": 119.1}
{"angle": "C6-C7-N8", "value_degrees": 123.8}
{"angle": "C7-N8-C9", "value_degrees": 116.6}
{"angle": "N8-C9-C10", "value_degrees": 124.1}
{"angle": "C9-C10-C5", "value_degrees": 118.9}